Tautomers, calculated (gas phase, 298.15 K, ±2 kJ/mol)

| tautomer A | tautomer B | ΔH (A to B) (kJ/mol) | ΔG (A to B) (kJ/mol) | B at equilibrium (%) |
| --- | --- | --- | --- | --- |
| O=C(O)CC=C=CC[N+](=O)[O-] | O=C(O)CC=C=CC=[N+]([O-])O | 32 | 32 | <1 |
| O=C(O)CC=C=CC[N+](=O)[O-] | [O-][N+](O)=CC=C=CC=C(O)O | 98 | 102 | <1 |
| O=C(O)CC=C=CC[N+](=O)[O-] | O=[N+]([O-])CC=C=CC=C(O)O | 71 | 73 | <1 |
| O=C(O)CCC=C=CB(O)O | OB(O)C=C=CCC=C(O)O | 110 | 107 | <1 |
| O=C(O)CCC=C=CCO | OCC=C=CCC=C(O)O | 116 | 108 | <1 |
| O=CCC=C=C[N+](=O)[O-] | O=[N+]([O-])C=C=CC=CO | 7 | 13 | <1 |
| O=CCC=C=C[N+](=O)[O-] | [O-][N+](O)=C=C=CC=CO | 130 | 128 | <1 |
| O=CCC=C=C[N+](=O)[O-] | O=CCC=C=C=[N+]([O-])O | 123 | 119 | <1 |